Pair of linked rings of single atoms of H, O and Si, Si8H8O8, computed

Start (Å):
Si (2.53, 0.01, -0.08); O (2.04, 1.31, 0.01); H (1.19, 2.16, -0.02); Si (0.03, 2.59, 0.05); O (-1.28, 2.29, 0.10); H (-2.24, 1.17, 0.00); Si (-2.48, -0.02, 0.01); O (-2.17, -1.21, -0.07); H (-1.28, -2.24, 0.00); Si (0.09, -2.62, 0.11); O (1.22, -2.01, 0.07); H (2.23, -1.27, 0.05); Si (5.27, -0.02, 0.15); O (4.75, -0.08, 1.23); H (3.81, 0.07, 2.18); Si (2.47, -0.07, 2.41); O (1.33, -0.01, 2.15); H (0.45, 0.00, 1.18); Si (0.24, -0.02, -0.00); O (0.45, 0.10, -1.29); H (1.31, 0.02, -2.15); Si (2.64, -0.10, -2.49); O (3.78, 0.00, -2.12); H (4.79, 0.06, -1.26)

Relaxed: Si8H8O8
Energy released: 65.7 eV, ±2%

Heated to 2200 K, 1.5 ps at each temperature: Si7H6O6 and SiH2O2

Table of single atoms of H and N, H11N11

Start (Å):
N -2.21 -1.48 -0.07
H -1.16 -1.49 0.09
N -0.08 -1.50 0.03
H 0.92 -1.53 0.04
N 1.94 -1.58 -0.01
H 2.19 -0.64 -0.08
N 2.30 0.48 -0.10
H 2.16 1.49 -0.07
N 1.04 1.55 0.04
H 0.08 1.50 -0.12
N -0.89 1.49 0.13
H -2.07 1.51 0.03
N -2.19 0.58 0.03
H -2.27 -0.46 -0.06
N -2.20 -1.52 -1.05
H -2.30 -1.45 -2.23
N -2.17 1.54 -1.08
H -2.19 1.48 -2.35
N 2.22 -1.38 -1.21
H 2.26 -1.48 -2.24
N 2.17 1.52 -1.03
H 2.20 1.45 -2.21

Relaxed: 3 H3N3 and H2N2
Energy released: 4343 kJ/mol, ±2%

Relaxed positions (Å):
N -2.32 -2.98 -1.23
H -0.46 -3.28 -1.74
N -1.00 -2.58 -1.26
H -0.61 -2.34 -0.35
N 0.87 -0.68 0.19
H 1.40 -0.12 0.87
N 2.33 1.86 0.79
H 2.69 2.54 1.46
N 1.83 2.68 -0.31
H 1.17 2.06 -0.79
N -0.97 1.51 -1.49
H -1.39 2.40 -1.75
N -1.83 1.02 -0.42
H -1.24 0.35 0.06
N -3.04 -2.54 -0.33
H -2.50 -1.93 0.32
N -2.02 0.54 -1.79
H -1.52 -0.35 -1.88
N 1.36 -0.41 -0.93
H 0.83 -0.94 -1.63
N 3.15 2.07 -0.40
H 3.02 1.19 -0.90